Conformers of C=C/C=N\OC(=O)Cc1ccc(F)cc1, computed (isolated molecules, atoms numbered as in the SMILES, hydrogens last, ±0.4 kJ/mol)

conformer: shape, ΔE (kJ/mol)
1: C1-C2-C3-N4 -179°; C3-N4-O5-C6 175°; N4-O5-C6-O7 178°; O5-C6-C8-C9 -78°; C6-C8-C9-C10 -63°, 0.00
2: C1-C2-C3-N4 180°; C3-N4-O5-C6 174°; N4-O5-C6-O7 177°; O5-C6-C8-C9 -78°; C6-C8-C9-C10 117°, 0.03
3: C1-C2-C3-N4 180°; C3-N4-O5-C6 -160°; N4-O5-C6-O7 4°; O5-C6-C8-C9 -47°; C6-C8-C9-C10 -76°, 2.65
4: C1-C2-C3-N4 180°; C3-N4-O5-C6 -179°; N4-O5-C6-O7 3°; O5-C6-C8-C9 89°; C6-C8-C9-C10 -114°, 2.75